# Reaction enthalpies from bond strengths, computed (gas phase, 298.15 K, bond dissociation enthalpies in kJ/mol, machine-learned potential, ±1.9 kJ/mol)

C=CCOCSC + O (water) → CSCOO + C=CC (propene): ΔH 240 kJ/mol
  broken: O-C in C=CCOCSC 293, O-H in O (water) 496
  formed: O-O in CSCOO 183, C-H in C=CC (propene) 366